**Conformers (computed, gas phase, atoms numbered as in the SMILES, hydrogens last, from a machine-learned potential, ±0.4 kJ/mol)**

CSCSCOC(C)=O:

| conformer | shape | energy above the lowest (kJ/mol) |
| --- | --- | --- |
| 1 | C1-S2-C3-S4 66°; S2-C3-S4-C5 61°; C3-S4-C5-O6 99°; S4-C5-O6-C7 -84°; C5-O6-C7-C8 179° | 0.00 |
| 2 | C1-S2-C3-S4 -65°; S2-C3-S4-C5 -63°; C3-S4-C5-O6 -68°; S4-C5-O6-C7 -174°; C5-O6-C7-C8 -179° | 4.07 |
| 3 | C1-S2-C3-S4 -70°; S2-C3-S4-C5 145°; C3-S4-C5-O6 -103°; S4-C5-O6-C7 82°; C5-O6-C7-C8 -176° | 5.65 |
| 4 | C1-S2-C3-S4 -72°; S2-C3-S4-C5 158°; C3-S4-C5-O6 92°; S4-C5-O6-C7 -85°; C5-O6-C7-C8 177° | 7.00 |
| 5 | C1-S2-C3-S4 66°; S2-C3-S4-C5 87°; C3-S4-C5-O6 -60°; S4-C5-O6-C7 -78°; C5-O6-C7-C8 172° | 7.79 |

CSCSCOc1ccccc1:

| conformer | shape | energy above the lowest (kJ/mol) |
| --- | --- | --- |
| 1 | C1-S2-C3-S4 -67°; S2-C3-S4-C5 -66°; C3-S4-C5-O6 -65°; S4-C5-O6-C7 -75°; C5-O6-C7-C8 -2° | 0.00 |
| 2 | C1-S2-C3-S4 66°; S2-C3-S4-C5 65°; C3-S4-C5-O6 68°; S4-C5-O6-C7 -178°; C5-O6-C7-C8 -3° | 4.47 |
| 3 | C1-S2-C3-S4 108°; S2-C3-S4-C5 -56°; C3-S4-C5-O6 -61°; S4-C5-O6-C7 -75°; C5-O6-C7-C8 -179° | 7.87 |
| 4 | C1-S2-C3-S4 164°; S2-C3-S4-C5 -73°; C3-S4-C5-O6 -66°; S4-C5-O6-C7 -75°; C5-O6-C7-C8 -179° | 8.05 |